**Isomers, computed (gas phase, 298.15 K)**

C10H8N2O (±1 kJ/mol):

| isomer | enthalpy above the lowest of these (kJ/mol) |
| --- | --- |
| N#CCC(=O)/C=C/c1ccncc1 | 0.0 |
| N#CCC(=O)/C=C\c1ccncc1 | 19.1 |

C10H10BrNO (±1 kJ/mol):

| isomer | enthalpy above the lowest of these (kJ/mol) |
| --- | --- |
| NC(=O)C/C=C/c1cccc(Br)c1 | 0.0 |
| NC(=O)C/C=C\c1cccc(Br)c1 | 6.9 |

C6H6N2O2S (±0.9 kJ/mol):

| isomer | enthalpy above the lowest of these (kJ/mol) |
| --- | --- |
| O=[N+]([O-])/C=N/Cc1cccs1 | 0.0 |
| O=[N+]([O-])/C=N\Cc1cccs1 | 3.1 |

C9H13NO2 (±0.9 kJ/mol):

| isomer | enthalpy above the lowest of these (kJ/mol) |
| --- | --- |
| C=CC[C@H]1CC[C@H](C(N)=O)C1=O | 0.0 |
| C=CC[C@H]1CC[C@@H](C(N)=O)C1=O | 0.4 |

C5H10N2O (±0.8 kJ/mol):

| isomer | enthalpy above the lowest of these (kJ/mol) |
| --- | --- |
| NC(=O)[C@H]1CC[C@@H]1N | 0.0 |
| NC(=O)[C@H]1CC[C@H]1N | 6.7 |

C4H8N3O2P (±1.9 kJ/mol):

| isomer | enthalpy above the lowest of these (kJ/mol) |
| --- | --- |
| CP(C)N(O)c1cnno1 | 0.0 |
| C[P@](CNO)c1cnon1 | 83.5 |